Distorted molecules, calculated positions (bohr), relaxed positions (bohr), forces (hartree/bohr, ±0.00018) and work on the way back, half of force times distance (hartree). Atoms in the order of the SMILES, hydrogens last

CC(=O)Nn1ccc(=O)cc1

{"atoms": ["C", "C", "O", "N", "N", "C", "C", "C", "O", "C", "C", "H", "H", "H", "H", "H", "H", "H", "H"],
 "positions": [[2.86, -3.723, 0.611], [-0.115, -3.997, 1.391], [-0.553, -6.333, 2.408], [-1.819, -2.31, 1.055], [-1.181, 0.082, 0.226], [-0.479, 1.87, 1.888], [0.099, 4.167, 1.39], [-0.118, 4.813, -1.481], [0.439, 6.917, -2.457], [-1.011, 3.035, -3.241], [-1.436, 0.669, -2.277], [2.635, -2.91, -1.276], [3.166, -2.105, 1.658], [3.727, -5.111, 0.598], [-3.546, -2.74, 1.344], [-0.659, 1.403, 3.904], [0.613, 5.596, 2.429], [-0.811, 3.015, -5.206], [-2.073, -1.242, -3.217]],
 "relaxed_positions": [[2.659, -3.569, 0.657], [0.024, -4.288, 1.434], [-0.576, -6.328, 2.274], [-1.801, -2.441, 1.136], [-1.286, -0.055, 0.255], [-0.567, 1.813, 1.909], [0.022, 4.156, 1.094], [-0.072, 4.822, -1.584], [0.463, 6.93, -2.381], [-0.857, 2.746, -3.227], [-1.422, 0.442, -2.289], [2.715, -3.001, -1.32], [3.342, -1.98, 1.774], [3.869, -5.194, 0.951], [-3.582, -2.838, 1.677], [-0.517, 1.243, 3.869], [0.578, 5.592, 2.432], [-0.983, 3.089, -5.233], [-2.009, -1.141, -3.432]],
 "forces": [[-0.2421, 0.2559, -0.0341], [0.0949, -0.204, 0.05], [-0.0033, 0.1198, -0.0472], [0.0187, 0.0568, -0.0173], [-0.0106, -0.0038, -0.0111], [-0.0163, -0.0439, 0.0885], [-0.0182, 0.0013, -0.1592], [0.0245, 0.0767, -0.0026], [-0.0009, -0.0217, 0.0371], [-0.0063, -0.0857, 0.0363], [-0.0198, -0.0511, -0.0242], [0.0107, -0.0041, -0.0059], [0.0381, 0.0254, 0.0294], [0.1449, -0.2383, 0.016], [-0.0565, -0.0088, 0.0123], [0.0049, -0.0118, -0.0107], [0.0256, 0.0675, 0.0652], [-0.0034, 0.0209, -0.0247], [0.0151, 0.049, 0.0023]],
 "work": [[0.0433], [0.0374], [0.0035], [-0.0043], [0.0007], [0.0029], [0.0243], [0.001], [0.0013], [0.0122], [0.0058], [0.0007], [0.0066], [0.023], [0.0035], [0.0015], [-0.0005], [0.0014], [0.0027]]}

Sum of the work: 0.1669 hartree. Energy above the relaxed shape: 0.1640 hartree

C/C(=C/c1cccs1)C1CC1

{"atoms": ["C", "C", "C", "C", "C", "C", "C", "S", "C", "C", "C", "H", "H", "H", "H", "H", "H", "H", "H", "H", "H", "H", "H"],
 "positions": [[-0.396, -5.054, 0.27], [-0.457, -2.0, 0.318], [0.119, -0.984, -2.233], [0.381, 1.695, -2.72], [0.473, 2.704, -5.139], [0.6, 5.427, -5.263], [0.897, 6.263, -2.749], [0.642, 4.138, -0.437], [-0.979, -0.491, 2.541], [0.948, -0.797, 4.757], [-1.573, -1.968, 4.985], [-2.153, -5.59, 0.955], [1.001, -5.596, 1.714], [0.091, -5.8, -1.356], [0.294, -2.056, -3.696], [0.302, 1.356, -6.703], [1.005, 6.366, -6.861], [1.106, 8.345, -2.291], [-2.085, 0.967, 2.152], [2.529, -1.755, 4.433], [1.214, 1.201, 5.649], [-3.079, -1.107, 6.28], [-1.437, -4.199, 5.085]],
 "relaxed_positions": [[-0.399, -4.984, 0.372], [-0.416, -2.154, 0.205], [0.099, -1.026, -2.018], [0.331, 1.641, -2.63], [0.511, 2.576, -5.051], [0.841, 5.231, -5.159], [0.935, 6.299, -2.811], [0.615, 4.084, -0.475], [-0.987, -0.708, 2.538], [0.907, -0.655, 4.681], [-1.561, -2.004, 5.006], [-2.248, -5.705, 0.934], [0.959, -5.638, 1.782], [0.112, -5.823, -1.435], [0.427, -2.243, -3.634], [0.405, 1.368, -6.691], [1.008, 6.298, -6.887], [1.17, 8.262, -2.328], [-1.99, 1.045, 2.24], [2.581, -1.8, 4.45], [1.196, 1.116, 5.646], [-2.973, -1.14, 6.199], [-1.526, -4.042, 5.062]],
 "forces": [[0.009, 0.0951, 0.1018], [0.0305, -0.0332, -0.1279], [-0.0309, 0.0611, 0.1858], [-0.0018, 0.0077, -0.0053], [-0.0095, -0.0017, 0.0034], [0.0107, -0.065, 0.0966], [-0.0057, 0.0663, -0.0427], [-0.0006, -0.0266, -0.0122], [0.046, -0.1083, 0.0298], [-0.0723, 0.1229, 0.0193], [-0.0165, -0.0358, 0.0216], [-0.0335, -0.0195, 0.0077], [-0.0027, -0.0038, -0.0043], [0.0203, -0.0304, -0.0836], [0.0109, -0.0722, -0.0847], [0.002, 0.0119, 0.0019], [0.0059, 0.039, -0.0501], [-0.0017, -0.0316, -0.002], [-0.0365, 0.0731, -0.0029], [0.0596, -0.042, -0.0141], [0.0, -0.044, -0.0091], [0.0289, -0.0147, -0.0203], [-0.0121, 0.0516, -0.0087]],
 "work": [[0.0085], [0.0104], [0.019], [-0.0004], [0.0001], [0.0127], [0.0024], [0.001], [0.0115], [0.0095], [0.0008], [0.0026], [0.0], [0.0039], [0.0048], [0.0002], [-0.0007], [0.0013], [0.001], [0.0024], [0.0019], [0.0026], [0.0047]]}

Sum of the work: 0.1001 hartree. Energy above the relaxed shape: 0.1011 hartree

O=C1N[C@@H](c2cccs2)[C@H]1OC(F)(F)F

{"atoms": ["O", "C", "N", "C", "C", "C", "C", "C", "S", "C", "O", "C", "F", "F", "F", "H", "H", "H", "H", "H", "H"],
 "positions": [[4.374, 0.584, 5.393], [3.624, 0.543, 3.252], [4.207, -1.05, 1.236], [2.459, 0.061, -0.575], [0.289, -1.638, -1.228], [-1.196, -1.489, -3.295], [-3.207, -3.278, -3.364], [-3.167, -4.804, -1.238], [-0.784, -3.985, 0.733], [1.819, 2.073, 1.525], [-0.576, 2.284, 2.494], [-2.0, 4.244, 1.603], [-4.31, 3.991, 2.478], [-1.014, 6.411, 2.339], [-1.935, 4.276, -0.868], [5.319, -2.603, 1.141], [3.303, 0.807, -2.139], [-0.889, -0.166, -4.801], [-4.476, -3.554, -4.965], [-4.471, -6.284, -0.844], [2.639, 3.895, 1.106]],
 "relaxed_positions": [[4.361, 0.586, 5.414], [3.666, 0.491, 3.264], [4.205, -1.067, 1.269], [2.388, 0.023, -0.51], [0.243, -1.648, -1.218], [-1.196, -1.524, -3.363], [-3.174, -3.338, -3.389], [-3.183, -4.804, -1.264], [-0.813, -3.985, 0.775], [1.881, 2.064, 1.576], [-0.599, 2.252, 2.52], [-1.948, 4.2, 1.603], [-4.281, 3.997, 2.434], [-1.022, 6.43, 2.333], [-1.982, 4.231, -0.928], [5.358, -2.575, 1.127], [3.255, 0.807, -2.205], [-0.857, -0.173, -4.853], [-4.513, -3.552, -4.91], [-4.445, -6.327, -0.794], [2.657, 3.912, 1.119]],
 "forces": [[-0.008, 0.0052, -0.0072], [0.0124, -0.0197, -0.0069], [0.0026, 0.0096, 0.014], [-0.0403, -0.0306, 0.0519], [0.0054, 0.0019, 0.0042], [-0.0145, -0.0012, -0.0207], [0.0054, -0.0103, 0.0075], [-0.0031, 0.0184, -0.0234], [0.0073, -0.0033, 0.0131], [0.0271, 0.001, 0.0027], [-0.028, -0.0034, 0.007], [0.0228, -0.0187, 0.0152], [0.0033, 0.0029, -0.005], [-0.0033, 0.0161, 0.0091], [-0.013, 0.0003, -0.0243], [-0.002, 0.0049, -0.0006], [0.0215, 0.0204, -0.0454], [0.0023, 0.0048, -0.003], [0.003, 0.0033, 0.0084], [-0.0025, -0.0081, 0.0059], [0.0015, 0.0067, -0.0026]],
 "work": [[0.0], [0.0007], [0.0001], [0.0037], [-0.0001], [0.0007], [0.0003], [0.0003], [0.0002], [0.0009], [0.0005], [0.001], [0.0002], [0.0001], [0.001], [0.0], [0.001], [0.0001], [0.0002], [0.0003], [0.0001]]}

Sum of the work: 0.0113 hartree. Energy above the relaxed shape: 0.0111 hartree

CO/C=C/[C@@H]1C[C@@H]1CN

{"atoms": ["C", "O", "C", "C", "C", "C", "C", "C", "N", "H", "H", "H", "H", "H", "H", "H", "H", "H", "H", "H", "H", "H"],
 "positions": [[-3.693, -0.671, -5.074], [-1.142, 0.194, -5.42], [0.061, 1.237, -3.397], [-0.815, 1.4, -1.104], [0.68, 2.442, 1.005], [3.461, 1.966, 1.199], [1.765, 0.742, 3.018], [1.385, -2.052, 2.819], [-1.117, -2.647, 3.791], [-4.349, -1.291, -6.783], [-3.71, -2.113, -3.633], [-4.788, 0.927, -4.436], [1.884, 1.75, -3.96], [-2.71, 0.785, -0.536], [0.075, 4.223, 1.707], [4.395, 0.904, -0.263], [4.767, 3.566, 1.802], [1.746, 1.499, 4.883], [2.992, -3.055, 3.815], [1.527, -2.638, 0.889], [-1.265, -2.17, 5.726], [-1.323, -4.642, 3.887]],
 "relaxed_positions": [[-3.672, -0.629, -5.035], [-1.165, 0.186, -5.469], [0.057, 1.131, -3.423], [-0.828, 1.362, -1.07], [0.715, 2.434, 1.008], [3.525, 2.01, 1.146], [1.809, 0.736, 3.018], [1.422, -2.068, 2.873], [-1.075, -2.742, 3.863], [-4.371, -1.329, -6.831], [-3.721, -2.136, -3.626], [-4.851, 0.933, -4.388], [1.95, 1.711, -3.924], [-2.723, 0.767, -0.59], [0.076, 4.249, 1.703], [4.367, 0.818, -0.282], [4.709, 3.543, 1.789], [1.814, 1.503, 4.916], [2.977, -3.019, 3.858], [1.498, -2.653, 0.9], [-1.227, -2.163, 5.681], [-1.288, -4.642, 3.885]],
 "forces": [[0.0352, 0.0298, 0.0457], [-0.0059, -0.0034, -0.0111], [-0.021, -0.0233, -0.032], [-0.0222, 0.0028, 0.0432], [0.0075, -0.0063, -0.0025], [0.0411, 0.0429, -0.0035], [-0.0026, -0.0129, -0.0064], [0.0179, -0.0018, 0.0263], [-0.0138, -0.0403, 0.0348], [-0.0126, -0.0176, -0.0428], [-0.0035, -0.0075, 0.003], [-0.0089, 0.0035, 0.003], [0.025, 0.0103, -0.0032], [0.0073, 0.0008, -0.0089], [-0.0051, 0.0129, 0.0044], [-0.004, -0.0086, -0.0015], [-0.0233, -0.022, -0.0042], [-0.0003, 0.0027, 0.0118], [-0.0152, 0.0094, -0.0057], [-0.0037, -0.0023, -0.0137], [0.006, -0.0014, -0.0308], [0.0021, 0.0325, -0.006]],
 "work": [[0.0019], [0.0004], [0.0017], [0.0008], [0.0002], [0.0024], [0.0], [0.0011], [0.0029], [0.0015], [0.0001], [0.0004], [0.0006], [0.0002], [0.0002], [0.0004], [0.001], [0.0002], [0.0002], [0.0], [0.0008], [0.0]]}

Sum of the work: 0.0167 hartree. Energy above the relaxed shape: 0.0168 hartree